A molecule relaxed and distorted, computed positions (Å). Atoms in the order of the SMILES, hydrogens last

O=S(=O)(O)O/C=C/CO:

Relaxed:
| atom | x (Å) | y (Å) | z (Å) |
| --- | --- | --- | --- |
| O1 | 0.982 | -3.184 | -1.708 |
| S2 | 1.040 | -1.782 | -1.564 |
| O3 | 1.009 | -0.884 | -2.651 |
| O4 | 2.325 | -1.400 | -0.737 |
| O5 | -0.119 | -1.427 | -0.553 |
| C6 | -0.417 | -0.077 | -0.354 |
| C7 | -0.929 | 0.314 | 0.803 |
| C8 | -1.319 | 1.737 | 1.039 |
| O9 | -0.595 | 2.308 | 2.119 |
| H10 | 2.544 | -2.135 | -0.152 |
| H11 | -0.242 | 0.555 | -1.212 |
| H12 | -1.065 | -0.397 | 1.607 |
| H13 | -2.365 | 1.800 | 1.330 |
| H14 | -1.189 | 2.319 | 0.123 |
| H15 | 0.339 | 2.252 | 1.910 |

8528 meV higher:
| atom | x (Å) | y (Å) | z (Å) |
| --- | --- | --- | --- |
| O1 | 0.942 | -3.285 | -1.803 |
| S2 | 0.869 | -1.674 | -1.584 |
| O3 | 0.919 | -0.841 | -2.643 |
| O4 | 2.246 | -1.499 | -0.838 |
| O5 | -0.173 | -1.400 | -0.449 |
| C6 | -0.618 | -0.132 | -0.349 |
| C7 | -1.066 | 0.309 | 0.540 |
| C8 | -1.173 | 1.705 | 1.111 |
| O9 | -0.641 | 2.209 | 2.059 |
| H10 | 2.339 | -1.906 | -0.084 |
| H11 | -0.152 | 0.554 | -1.161 |
| H12 | -0.826 | -0.456 | 1.705 |
| H13 | -2.473 | 1.842 | 1.372 |
| H14 | -1.250 | 2.248 | 0.125 |
| H15 | 0.267 | 2.336 | 1.903 |